## Conformers (computed, isolated molecules, atoms numbered as in the SMILES, hydrogens last, from a machine-learned potential, ±0.4 kJ/mol)

### NCC(=S)CCF

conformer	shape	ΔE (kJ/mol)
1	H8-N1-C2-C3 77°; N1-C2-C3-S4 -121°; C2-C3-C5-C6 99°; C3-C5-C6-F7 -62°	0.00
2	H8-N1-C2-C3 74°; N1-C2-C3-S4 -133°; C2-C3-C5-C6 46°; C3-C5-C6-F7 57°	1.00
3	H8-N1-C2-C3 167°; N1-C2-C3-S4 119°; C2-C3-C5-C6 -98°; C3-C5-C6-F7 175°	5.15
4	H8-N1-C2-C3 53°; N1-C2-C3-S4 81°; C2-C3-C5-C6 47°; C3-C5-C6-F7 60°	5.92
5	H8-N1-C2-C3 175°; N1-C2-C3-S4 86°; C2-C3-C5-C6 62°; C3-C5-C6-F7 -178°	6.28

15
NCC(=S)CCF conformer 1, 0.00 kJ/mol
N 1.58 -1.39 0.55
C 0.27 -0.96 1.04
C 0.07 0.49 0.71
S -0.19 1.61 1.85
C 0.07 0.83 -0.76
C -1.34 0.97 -1.29
F -2.01 -0.25 -1.15
H 2.31 -1.06 1.17
H 1.64 -2.40 0.54
H -0.49 -1.53 0.50
H 0.12 -1.11 2.12
H 0.61 0.06 -1.31
H 0.57 1.79 -0.91
H -1.90 1.71 -0.72
H -1.33 1.22 -2.34

15
NCC(=S)CCF conformer 2, 1.00 kJ/mol
N 1.24 0.98 0.93
C 0.93 0.87 -0.49
C 0.52 -0.54 -0.84
S 1.15 -1.31 -2.12
C -0.50 -1.19 0.05
C -1.68 -0.29 0.37
F -2.29 0.11 -0.81
H 2.13 0.53 1.13
H 1.35 1.95 1.19
H 1.74 1.16 -1.16
H 0.07 1.51 -0.70
H -0.02 -1.43 1.00
H -0.84 -2.12 -0.41
H -1.36 0.60 0.91
H -2.42 -0.83 0.96

15
NCC(=S)CCF conformer 3, 5.15 kJ/mol
N -1.34 -1.17 1.30
C -0.66 -1.30 0.01
C 0.65 -0.56 0.06
S 2.07 -1.31 -0.16
C 0.55 0.93 0.27
C 0.67 1.63 -1.08
F 0.48 2.99 -0.91
H -2.30 -1.48 1.23
H -0.89 -1.76 1.98
H -0.48 -2.33 -0.31
H -1.29 -0.82 -0.75
H 1.36 1.27 0.91
H -0.40 1.18 0.73
H 1.66 1.47 -1.50
H -0.08 1.27 -1.78

15
NCC(=S)CCF conformer 4, 5.92 kJ/mol
N -1.12 1.52 -0.82
C -0.30 0.43 -1.34
C -0.43 -0.84 -0.53
S -1.68 -1.85 -0.75
C 0.64 -1.11 0.50
C 0.97 0.08 1.37
F -0.16 0.49 2.06
H -0.94 1.66 0.16
H -2.09 1.25 -0.89
H 0.74 0.76 -1.37
H -0.61 0.23 -2.37
H 1.56 -1.38 -0.04
H 0.36 -1.96 1.11
H 1.73 -0.19 2.11
H 1.33 0.93 0.80

### OC[C@@H](F)CCc1ccccc1

conformer	shape	ΔE (kJ/mol)
1	H13-O1-C2-C3 -55°; O1-C2-C3-F4 61°; C2-C3-C5-C6 -176°; C3-C5-C6-C7 -60°; C5-C6-C7-C8 100°	0.00
2	H13-O1-C2-C3 60°; O1-C2-C3-F4 -63°; C2-C3-C5-C6 -179°; C3-C5-C6-C7 -61°; C5-C6-C7-C8 -77°	0.70
3	H13-O1-C2-C3 -56°; O1-C2-C3-F4 59°; C2-C3-C5-C6 179°; C3-C5-C6-C7 179°; C5-C6-C7-C8 -88°	2.19
4	H13-O1-C2-C3 61°; O1-C2-C3-F4 -67°; C2-C3-C5-C6 61°; C3-C5-C6-C7 57°; C5-C6-C7-C8 63°	3.44
5	H13-O1-C2-C3 60°; O1-C2-C3-F4 -62°; C2-C3-C5-C6 180°; C3-C5-C6-C7 180°; C5-C6-C7-C8 91°	4.26

### CN(C)[C@@]12CCC[C@]1(CNc1c[nH]nn1)C[C@@H]2O

conformer	shape	ΔE (kJ/mol)
1	C1-N2-C4-C5 68°; C7-C8-C9-N10 172°; C8-C9-N10-C11 177°; C9-N10-C11-C12 -23°; C16-C17-O18-H39 -43°; hydrogen bond N10-H···N2 2.11 Å	0.00
2	C1-N2-C4-C5 70°; C7-C8-C9-N10 170°; C8-C9-N10-C11 87°; C9-N10-C11-C12 46°; C16-C17-O18-H39 81°; hydrogen bond N10-H···N2 2.14 Å	2.17
3	C1-N2-C4-C5 74°; C7-C8-C9-N10 172°; C8-C9-N10-C11 173°; C9-N10-C11-C12 -25°; C16-C17-O18-H39 -47°; hydrogen bond N10-H···N2 2.17 Å	8.56
4	C1-N2-C4-C5 73°; C7-C8-C9-N10 172°; C8-C9-N10-C11 172°; C9-N10-C11-C12 160°; C16-C17-O18-H39 -44°; hydrogen bond N10-H···N2 2.16 Å	8.90
5	C1-N2-C4-C5 71°; C7-C8-C9-N10 -66°; C8-C9-N10-C11 -177°; C9-N10-C11-C12 25°; C16-C17-O18-H39 70°	10.97